Calculated positions (pm) and forces (nN, ±0.014), distorted molecules. Atoms in the order of the SMILES, hydrogens last

## C#CCCNC(=O)CC(F)F

Energy above the relaxed shape: 551 zJ

20
positions, forces
C 240.4 -81.9 -286.9 -0.903 -2.275 8.454
C 207.8 -102.6 -173.8 0.317 -1.864 6.112
C 190.1 -144.3 -24.4 0.284 0.293 -3.050
C 167.5 -15.5 67.0 14.787 -11.245 2.041
N 66.1 45.5 31.6 -22.856 12.034 -5.229
C -74.4 10.2 61.6 8.757 -7.991 6.517
O -78.7 -91.5 138.8 -1.950 4.397 -3.101
C -192.4 80.7 11.8 4.403 -1.382 -9.293
C -278.5 122.4 116.2 -6.669 -6.740 1.023
F -223.5 211.0 190.8 0.932 3.381 2.304
F -397.8 160.9 61.2 -0.185 2.419 -0.318
H 242.8 -52.8 -376.2 0.835 3.179 -10.814
H 280.8 -193.9 13.2 -0.462 -0.149 -0.799
H 104.1 -216.5 -27.6 1.147 1.316 1.013
H 261.6 42.4 53.6 -1.047 -0.227 0.481
H 166.1 -57.5 167.5 -0.461 0.627 0.368
H 55.9 109.1 -45.5 2.204 0.415 -0.330
H -233.4 2.2 -71.0 0.454 3.390 3.476
H -151.4 169.8 -44.0 -1.311 -0.961 0.428
H -316.1 31.5 170.5 1.724 1.386 0.715

## O=CCSCCCO

Energy above the relaxed shape: 25 zJ

18
positions, forces
O 93.0 -152.2 -164.6 -0.293 -0.318 0.819
C 65.4 -218.7 -65.9 0.662 0.233 -1.409
C -49.0 -185.9 22.2 -1.184 -0.777 0.510
S 18.6 -98.8 166.0 -0.157 0.237 -0.046
C 94.3 50.0 93.0 0.702 -1.479 -1.463
C 4.0 167.0 66.0 -0.486 1.012 -1.337
C -99.3 143.4 -46.2 1.125 2.288 -0.884
O -39.9 119.4 -174.4 0.672 -3.167 1.763
H 130.6 -302.9 -38.0 -0.174 0.055 0.250
H -96.5 -277.6 63.9 0.587 0.950 -0.445
H -124.3 -127.2 -31.4 0.330 -0.244 0.228
H 170.0 71.5 165.6 0.633 0.652 0.718
H 150.0 19.8 1.7 -0.578 0.261 0.728
H -50.3 191.8 156.1 -0.255 0.262 0.491
H 65.7 255.6 37.2 -0.569 -1.074 0.346
H -157.6 234.4 -62.5 0.139 0.003 0.484
H -170.1 68.1 -19.0 -0.641 -1.160 0.318
H -3.2 26.5 -166.8 -0.513 2.267 -1.067